# Bond strengths, computed (gas phase, 298.15 K, ±0.4 kcal/mol)

## CCc1nc(Cl)cs1

| bond | radicals formed | bond dissociation enthalpy (kcal/mol) |
| --- | --- | --- |
| C-H | CCc1nc(Cl)[c]s1 + [H] | 120.0 |
| C-C | [CH2]C + Clc1cs[c]n1 | 104.8 |
| C-H | [CH2]Cc1nc(Cl)cs1 + [H] | 102.3 |
| C-Cl | CCc1n[c]cs1 + [Cl] | 96.9 |
| C-H | C[CH]c1nc(Cl)cs1 + [H] | 85.0 |
| C-C | [CH3] + [CH2]c1nc(Cl)cs1 | 76.7 |

## O=C(S)CC1CCC1

| bond | radicals formed | bond dissociation enthalpy (kcal/mol) |
| --- | --- | --- |
| C-H | O=C(S)CC1[CH]CC1 + [H] | 100.4 |
| C-H | O=C(S)CC1C[CH]C1 + [H] | 100.1 |
| C-H | O=C(S)C[C]1CCC1 + [H] | 98.0 |
| C-H | O=C(S)[CH]C1CCC1 + [H] | 91.7 |
| S-H | O=C([S])CC1CCC1 + [H] | 88.6 |
| C-C | [CH2]C(=O)S + [CH]1CCC1 | 86.1 |
| C-C | O=[C]S + [CH2]C1CCC1 | 80.8 |
| C-S | O=[C]CC1CCC1 + [SH] | 74.4 |

## Nc1n[nH]cc1Cl

| bond | radicals formed | bond dissociation enthalpy (kcal/mol) |
| --- | --- | --- |
| C-H | Nc1n[nH][c]c1Cl + [H] | 120.5 |
| C-N | [NH2] + Clc1[c]n[nH]c1 | 111.6 |
| C-Cl | Nc1[c]c[nH]n1 + [Cl] | 102.2 |
| N-H | [NH]c1n[nH]cc1Cl + [H] | 93.0 |
| N-H | NC1=N[N]C=C1Cl + [H] | 92.8 |

## NC1CNCCO1

| bond | radicals formed | bond dissociation enthalpy (kcal/mol) |
| --- | --- | --- |
| N-H | [NH]C1CNCCO1 + [H] | 102.7 |
| C-H | NC1CNC[CH]O1 + [H] | 96.9 |
| C-H | N[C]1CNCCO1 + [H] | 95.1 |
| N-H | NC1C[N]CCO1 + [H] | 95.0 |
| C-H | NC1CN[CH]CO1 + [H] | 92.9 |
| C-H | NC1[CH]NCCO1 + [H] | 92.6 |
| C-N | [NH2] + [CH]1CNCCO1 | 91.3 |

## O=COC[SiH3]

| bond | radicals formed | bond dissociation enthalpy (kcal/mol) |
| --- | --- | --- |
| C-H | O=[C]OC[SiH3] + [H] | 99.2 |
| C-H | O=CO[CH][SiH3] + [H] | 93.8 |
| Si-H | O=COC[SiH2] + [H] | 92.9 |
| C-O | [CH]=O + [O]C[SiH3] | 92.5 |
| C-O | [O]C=O + [CH2][SiH3] | 84.7 |
| C-Si | [CH2]OC=O + [SiH3] | 81.6 |

## c1ccc(C2CO2)cc1

| bond | radicals formed | bond dissociation enthalpy (kcal/mol) |
| --- | --- | --- |
| C-H | [c]1ccccc1C1CO1 + [H] | 113.7 |
| C-H | [c]1ccc(C2CO2)cc1 + [H] | 113.0 |
| C-H | [c]1cccc(C2CO2)c1 + [H] | 112.6 |
| C-C | [c]1ccccc1 + [CH]1CO1 | 109.6 |
| C-H | [CH]1OC1c1ccccc1 + [H] | 103.5 |
| C-H | c1ccc([C]2CO2)cc1 + [H] | 97.2 |